Distorted molecules, calculated positions (Å), relaxed positions (Å), forces (kcal/mol/Å, ±0.2) and work on the way back, half of force times distance (kcal/mol). Atoms in the order of the SMILES, hydrogens last

## CCC[C@H](Cl)C(C)(C)C

atom  x (Å)   y (Å)   z (Å)   x0 (Å)  y0 (Å)  z0 (Å)  Fx (kcal/mol/Å)  Fy (kcal/mol/Å)  Fz (kcal/mol/Å)  work (kcal/mol)
C1    2.121   2.885   0.649   2.093   2.900   0.658   -54.1            61.8             24.5             1.3
C2    0.956   2.327   -0.147  0.959   2.306   -0.165  -1.9             -26.3            -3.3             0.3
C3    0.575   0.895   0.339   0.569   0.920   0.331   -33.0            42.2             -16.8            0.7
C4    -0.504  0.235   -0.541  -0.497  0.241   -0.512  -10.6            2.3              71.8             1.0
Cl5   -2.047  1.247   -0.412  -2.021  1.209   -0.379  11.5             -10.2            0.6              0.4
C6    -0.766  -1.254  -0.232  -0.768  -1.242  -0.193  5.2              14.4             45.4             1.0
C7    -1.244  -1.459  1.265   -1.215  -1.442  1.253   39.0             27.1             -16.2            0.9
C8    0.546   -2.047  -0.447  0.522   -2.030  -0.441  3.4              36.6             28.3             0.4
C9    -1.823  -1.776  -1.132  -1.838  -1.784  -1.140  -22.5            -20.6            -17.2            0.3
H10   2.361   3.922   0.304   2.359   3.895   0.305   0.6              -21.0            3.9              0.3
H11   2.958   2.285   0.617   2.986   2.276   0.604   43.1             -29.4            -4.3             0.8
H12   1.820   3.015   1.729   1.808   2.983   1.707   7.3              -6.1             -22.3            0.3
H13   1.221   2.258   -1.205  1.261   2.237   -1.214  1.7              1.1              -0.6             0.0
H14   0.072   2.954   -0.100  0.091   2.963   -0.132  0.7              4.3              3.5              0.0
H15   1.438   0.305   0.317   1.460   0.288   0.325   30.0             -22.6            -0.5             0.5
H16   0.246   0.995   1.367   0.227   0.983   1.366   -4.3             -5.6             4.9              0.1
H17   -0.253  0.335   -1.529  -0.228  0.315   -1.567  15.2             4.8              -58.1            1.2
H18   -0.447  -1.107  1.966   -0.443  -1.132  1.958   -12.9            -10.4            -11.2            0.1
H19   -1.443  -2.494  1.437   -1.421  -2.498  1.428   -2.5             -15.5            3.4              0.0
H20   -2.118  -0.872  1.478   -2.123  -0.878  1.464   -11.1            3.9              -1.3             0.0
H21   0.287   -3.068  -0.361  0.315   -3.097  -0.364  0.5              -27.4            1.3              0.4
H22   0.936   -1.845  -1.425  0.916   -1.838  -1.441  7.4              -0.3             -12.7            0.0
H23   1.327   -1.786  0.326   1.297   -1.791  0.285   -20.0            -8.4             -19.6            0.7
H24   -2.796  -1.297  -0.979  -2.796  -1.295  -0.982  6.6              -0.6             1.8              0.0
H25   -1.959  -2.856  -0.944  -1.967  -2.854  -0.974  0.7              8.8              -5.4             0.1
H26   -1.557  -1.629  -2.183  -1.547  -1.636  -2.182  -0.1             -3.1             0.3              0.0

Sum of the work: 10.8 kcal/mol. Energy above the relaxed shape: 10.7 kcal/mol

## C#CCC/N=C\C(F)(F)F

atom  x (Å)   y (Å)   z (Å)   x0 (Å)  y0 (Å)  z0 (Å)  Fx (kcal/mol/Å)  Fy (kcal/mol/Å)  Fz (kcal/mol/Å)  work (kcal/mol)
C1    -2.338  0.992   2.559   -2.332  0.987   2.607   -82.9            30.7             41.2             0.7
C2    -1.319  0.630   2.116   -1.298  0.599   2.125   70.1             -31.2            -31.7            1.1
C3    -0.126  0.099   1.507   -0.066  0.110   1.514   51.9             42.8             9.8              1.8
C4    -0.385  -0.658  0.279   -0.356  -0.667  0.229   3.7              -11.5            -60.0            1.6
N5    0.935   -1.265  -0.229  0.895   -1.244  -0.243  -92.1            -23.5            128.0            0.7
C6    1.421   -0.872  -1.239  1.451   -0.835  -1.301  36.3             80.3             -137.2           6.3
C7    0.886   0.250   -2.251  0.953   0.262   -2.229  51.1             14.1             61.0             2.5
F8    -0.183  -0.129  -2.871  -0.198  -0.061  -2.824  -27.1            13.0             -6.8             0.5
F9    1.845   0.481   -3.163  1.855   0.481   -3.188  -12.6            2.9              9.0              -0.2
F10   0.734   1.475   -1.510  0.763   1.417   -1.582  -7.6             -50.0            -42.3            2.9
H11   -3.233  1.315   3.036   -3.236  1.335   3.041   1.9              0.1              -3.4             0.0
H12   0.583   0.948   1.239   0.589   0.951   1.284   -20.5            -17.2            7.6              0.1
H13   0.468   -0.505  2.180   0.466   -0.537  2.210   -2.9             -5.5             10.3             0.2
H14   -0.902  0.041   -0.464  -0.859  -0.020  -0.489  17.1             -27.3            17.1             1.0
H15   -1.027  -1.504  0.491   -1.018  -1.500  0.460   -3.1             -2.7             -3.2             0.0
H16   2.359   -1.193  -1.635  2.391   -1.280  -1.613  16.8             -15.0            0.6              0.9

Sum of the work: 20.1 kcal/mol. Energy above the relaxed shape: 20.5 kcal/mol

## C#CC[C@H](C=O)/C=C/SC

atom  x (Å)   y (Å)   z (Å)   x0 (Å)  y0 (Å)  z0 (Å)  Fx (kcal/mol/Å)  Fy (kcal/mol/Å)  Fz (kcal/mol/Å)  work (kcal/mol)
C1    1.241   -1.360  2.760   1.202   -1.361  2.644   136.5            3.7              -673.7           36.4
C2    1.409   -1.527  1.529   1.485   -1.434  1.475   16.3             14.9             24.2             0.7
C3    1.788   -1.560  -0.063  1.792   -1.518  0.050   -22.7            23.0             103.3            6.3
C4    0.620   -1.043  -0.817  0.622   -1.044  -0.814  -14.3            -65.7            -35.6            0.0
C5    0.948   -1.325  -2.374  0.902   -1.294  -2.283  -128.8           77.3             64.2             7.1
O6    1.958   -1.645  -2.808  1.951   -1.701  -2.717  103.0            -42.2            -40.3            -1.0
C7    0.406   0.412   -0.567  0.327   0.417   -0.638  4.5              -73.5            -25.0            0.5
C8    -0.829  0.717   -0.410  -0.893  0.898   -0.391  -78.0            139.8            21.2             15.3
S9    -1.389  2.655   -0.372  -1.261  2.606   -0.367  70.5             -40.7            -46.2            5.4
C10   -2.539  2.607   0.869   -2.556  2.615   0.886   11.5             15.9             95.7             0.8
H11   1.070   -1.396  3.529   0.969   -1.300  3.677   -127.0           -21.2            576.3            48.0
H12   2.588   -0.859  -0.219  2.674   -0.917  -0.176  14.9             2.2              4.3              0.7
H13   2.113   -2.531  -0.302  2.046   -2.543  -0.216  5.3              -27.3            -8.6             -0.4
H14   -0.327  -1.717  -0.635  -0.281  -1.609  -0.565  35.2             35.5             -3.6             2.6
H15   0.070   -0.976  -2.996  0.061   -1.053  -2.957  8.6              -11.9            0.2              0.4
H16   1.254   1.006   -0.729  1.164   1.101   -0.752  15.5             29.0             0.7              0.7
H17   -1.787  0.300   -0.189  -1.734  0.226   -0.247  4.8              -32.0            -4.1             1.4
H18   -2.158  2.208   1.905   -2.158  2.352   1.862   -9.8             31.4             -39.0            3.1
H19   -3.084  3.561   0.922   -2.954  3.627   0.918   15.4             -1.4             7.9              0.9
H20   -3.274  1.957   0.649   -3.357  1.932   0.610   -61.6            -56.7            -22.0            3.7

Sum of the work: 132.6 kcal/mol. Energy above the relaxed shape: 119.5 kcal/mol

## O=CN(C[C@H]1CO1)C[N+](=O)[O-]

atom  x (Å)   y (Å)   z (Å)   x0 (Å)  y0 (Å)  z0 (Å)  Fx (kcal/mol/Å)  Fy (kcal/mol/Å)  Fz (kcal/mol/Å)  work (kcal/mol)
O1    2.924   -0.446  -0.478  2.925   -0.413  -0.639  -53.3            -2.3             -63.9            5.1
C2    1.916   -0.448  -1.206  1.875   -0.479  -1.228  -29.5            16.5             97.9             -0.7
N3    0.560   -0.034  -0.578  0.651   -0.207  -0.671  117.5            -98.0            -107.0           18.8
C4    0.708   0.259   0.789   0.574   0.327   0.680   -246.0           77.3             -34.8            21.0
C5    -0.118  -0.649  1.723   -0.074  -0.649  1.613   102.2            -30.9            -99.8            7.7
C6    -1.021  -0.179  2.635   -0.982  -0.198  2.662   -58.6            20.2             130.1            0.4
O7    -1.565  -0.719  1.453   -1.494  -0.786  1.461   24.1             0.5              -4.5             0.8
C8    -0.528  -0.224  -1.512  -0.507  -0.213  -1.471  -17.3            50.8             105.7            2.3
N9    -0.809  1.141   -2.106  -0.827  1.168   -2.054  17.8             8.0              15.2             0.3
O10   -0.002  2.018   -1.836  -0.015  2.062   -1.907  -9.7             6.0              -12.9            0.7
O11   -1.833  1.255   -2.725  -1.892  1.247   -2.638  -18.5            4.4              -17.4            -0.2
H12   1.768   -0.783  -2.247  1.794   -0.789  -2.281  13.0             5.5              4.9              0.1
H13   1.587   0.643   0.938   1.595   0.535   0.996   117.8            26.5             35.7             0.1
H14   -0.011  1.429   0.645   0.012   1.262   0.666   39.8             -62.3            35.6             6.0
H15   0.462   -1.646  1.703   0.445   -1.592  1.745   -35.5            27.8             20.5             1.5
H16   -1.296  0.887   2.952   -1.181  0.861   2.770   19.5             -31.2            -26.9            4.0
H17   -1.083  -0.837  3.560   -1.107  -0.801  3.551   -10.9            15.8             -25.8            0.5
H18   -0.288  -0.863  -2.284  -0.397  -0.854  -2.341  9.4              -32.1            -35.3            0.3
H19   -1.472  -0.463  -0.962  -1.396  -0.484  -0.911  18.3             -2.8             -17.4            0.3

Sum of the work: 69.0 kcal/mol. Energy above the relaxed shape: 77.8 kcal/mol

## CC(=O)O[C@H]1CC[C@@H](C#N)C1=O

atom  x (Å)   y (Å)   z (Å)   x0 (Å)  y0 (Å)  z0 (Å)  Fx (kcal/mol/Å)  Fy (kcal/mol/Å)  Fz (kcal/mol/Å)  work (kcal/mol)
C1    -0.344  -3.149  0.809   -0.327  -3.239  0.618   -170.5           -39.8            -278.6           26.9
C2    -0.118  -1.721  0.194   -0.158  -1.790  0.292   -21.5            -244.6           22.6             10.0
O3    0.188   -1.352  -0.814  0.241   -1.340  -0.753  58.1             70.5             -211.8           -4.5
O4    -0.351  -1.189  1.195   -0.510  -1.005  1.328   -113.6           276.6            272.3            52.6
C5    -0.557  0.372   1.094   -0.403  0.399   1.081   121.7            21.5             16.2             9.6
C6    0.914   0.846   0.812   1.022   0.945   0.931   91.2             16.3             194.9            17.3
C7    1.277   1.532   -0.390  1.169   1.454   -0.516  -81.2            -152.4           -119.5           17.9
C8    -0.173  1.876   -0.850  -0.259  1.817   -0.941  -34.3            28.4             71.5             -2.6
C9    -0.470  1.763   -2.159  -0.491  1.839   -2.377  -30.9            10.2             -344.7           38.3
N10   -0.607  1.792   -3.455  -0.644  1.863   -3.522  21.0             -9.0             234.2            -8.6
C11   -1.247  0.878   -0.098  -1.147  0.811   -0.199  77.0             -6.9             29.1             2.6
O12   -2.191  0.266   -0.389  -2.240  0.442   -0.514  -84.4            -2.8             -63.9            5.8
H13   0.242   -3.367  1.496   0.323   -3.504  1.450   126.6            -51.5            135.7            5.5
H14   -1.493  -3.489  1.041   -1.354  -3.424  0.924   65.3             37.2             -7.3             6.2
H15   -0.219  -3.646  -0.313  -0.078  -3.832  -0.254  7.8              -9.8             73.1             3.6
H16   -0.844  0.918   2.009   -0.919  0.843   1.929   -8.9             -34.4            -1.2             1.7
H17   1.314   1.640   1.663   1.162   1.765   1.635   -39.0            -33.4            -27.4            1.3
H18   1.641   0.041   1.218   1.757   0.180   1.168   -25.7            20.5             -31.5            0.7
H19   1.646   0.594   -1.091  1.539   0.664   -1.162  -17.1            62.6             22.0             2.3
H20   1.795   2.353   -0.626  1.837   2.309   -0.586  60.2             66.5             13.3             0.1
H21   -0.367  2.954   -0.558  -0.525  2.802   -0.538  -2.1             -25.4            1.0              2.1

Sum of the work: 188.8 kcal/mol. Energy above the relaxed shape: 192.7 kcal/mol